# Reaction energies, computed (gas phase, 298.15 K, machine-learned potential, ±3 kJ/mol)

reaction: type; reaction enthalpy (kJ/mol)
- CC(=O)OCC=CC(=O)CC(C)(C)C + Br (hydrogen bromide) -> CC(=O)OCCC(Br)C(=O)CC(C)(C)C: addition of hydrogen bromide to the C=C bond; -67.3
- CC(=O)OCC=CC(=O)CC(C)(C)C + Cl (hydrogen chloride) -> CC(=O)OCC(Cl)CC(=O)CC(C)(C)C: addition of hydrogen chloride to the C=C bond; -62.6
- CC(=O)OCC=CC(=O)CC(F)(F)F + BrBr (bromine) -> CC(=O)OCC(Br)C(Br)C(=O)CC(F)(F)F: addition of bromine to the C=C bond; -101.5
- CC(=O)OCC=CC(=O)CC(F)(F)F + Cl (hydrogen chloride) -> CC(=O)OCCC(Cl)C(=O)CC(F)(F)F: addition of hydrogen chloride to the C=C bond; -47.8
- CC(=O)OCC=CC(=O)CC1CC1 + [H][H] (hydrogen) -> CC(=O)OCC=CC(O)CC1CC1: hydrogenation of the C=O bond; -55.9
- CC(=O)OCC=CC(=O)CC1CC1 + Br (hydrogen bromide) -> CC(=O)OCCC(Br)C(=O)CC1CC1: addition of hydrogen bromide to the C=C bond; -67.0
- CC(=O)OCC=CC(=O)CC=O + C#N (hydrogen cyanide) -> CC(=O)OCC=CC(O)(C#N)CC=O: addition of hydrogen cyanide to the carbonyl group; -41.9
- CC(=O)OCC=CC(=O)CC=O + NO (hydroxylamine) -> CC(=O)OCC=CC(CC=O)=NO + O (water): oxime formation; -52.3
- CC(=O)OCC=CC(=O)CCN + Br (hydrogen bromide) -> CC(=O)OCCC(Br)C(=O)CCN: addition of hydrogen bromide to the C=C bond; -68.6
- CC(=O)OCC=CC(=O)CCN + Cl (hydrogen chloride) -> CC(=O)OCC(Cl)CC(=O)CCN: addition of hydrogen chloride to the C=C bond; -66.1
- CC(=O)OCC=CC(=O)CF + CO (methanol) -> COC(O)(C=CCOC(C)=O)CF: addition of methanol to the carbonyl group; -38.9
- CC(=O)OCC=CC(=O)CF + [H][H] (hydrogen) -> CC(=O)OCC=CC(O)CF: hydrogenation of the C=O bond; -66.9